Bonds broken and formed, computed (gas phase, 298.15 K, bond dissociation enthalpies in kJ/mol, ±2 kJ/mol)

CNC(=O)NCCO + hydrogen peroxide, OO → CNC(=O)O + OCCNO
Broken: C-N in CNC(=O)NCCO 393, O-O in hydrogen peroxide, OO 210
Formed: C-O in CNC(=O)O 457, N-O in OCCNO 264
ΔH = 603 - 721 = -118 kJ/mol